Relaxed molecules, calculated positions (Å). Atoms in the order of the SMILES, hydrogens last

## C[S@@](=O)CC(=O)/C=C/c1ccc(Cl)cc1

26
C[S@@](=O)CC(=O)/C=C/c1ccc(Cl)cc1
C -3.227 -2.083 -0.794
S -1.649 -2.936 -0.813
O -0.739 -2.142 -1.673
C -1.195 -2.654 0.936
C -1.539 -1.295 1.510
O -2.561 -1.178 2.167
C -0.671 -0.141 1.261
C 0.345 -0.153 0.380
C 1.196 0.983 0.037
C 2.005 0.887 -1.098
C 2.823 1.939 -1.488
C 2.836 3.098 -0.726
Cl 3.851 4.417 -1.196
C 2.049 3.218 0.415
C 1.232 2.164 0.789
H -3.853 -2.497 -0.006
H -3.058 -1.021 -0.633
H -3.675 -2.252 -1.770
H -0.130 -2.880 0.972
H -1.748 -3.403 1.501
H -0.957 0.750 1.803
H 0.534 -1.055 -0.190
H 1.980 -0.020 -1.688
H 3.441 1.866 -2.371
H 2.084 4.127 0.996
H 0.629 2.258 1.681

## O=N[C@@H](CF)CCCO

19
O=N[C@@H](CF)CCCO
O -0.259 -3.036 1.087
N -1.026 -2.106 1.074
C -0.609 -1.005 0.157
C -1.820 -0.627 -0.655
F -2.158 -1.673 -1.498
C -0.133 0.129 1.065
C 0.329 1.382 0.323
C 1.408 1.117 -0.705
O 2.480 0.459 -0.045
H 0.196 -1.375 -0.479
H -1.624 0.246 -1.274
H -2.673 -0.431 -0.003
H -0.937 0.389 1.755
H 0.694 -0.254 1.661
H -0.507 1.877 -0.174
H 0.716 2.087 1.060
H 1.741 2.063 -1.139
H 1.020 0.496 -1.518
H 3.162 0.261 -0.687